Enthalpies of isomers (computed, isolated molecules, 298.15 K):

C10H17NS2 (±0.2 kcal/mol):

isomer,enthalpy above the lowest of these (kcal/mol)
C1CS[C@H]2CS[C@@H]3CCNC[C@@]32C1,0.0
C1CS[C@H]2CS[C@H]3CCNC[C@]32C1,1.7
C1CS[C@H]2CS[C@H]3CCNC[C@@]32C1,2.5
C1CS[C@H]2CS[C@@H]3CCNC[C@]32C1,20.3

C16H30N4O3S (±1 kcal/mol):

isomer,enthalpy above the lowest of these (kcal/mol)
NS(=O)(=O)CC(=O)N[C@]12CCCC[C@@]1(NC1CCCC1)CCCN2,0.0
N[C@]1(S(=O)(=O)[C@H]2CCCC[C@H]3NCN[C@@H]32)CN[C@H]2OCCCC[C@@H]21,41.6

C6H7NO6 (±0.2 kcal/mol):

isomer,enthalpy above the lowest of these (kcal/mol)
CC(=O)O/C=N\OC(=O)CC(=O)O,0.0
CC(=O)O/C=N/OC(=O)CC(=O)O,1.2

C12H20O2 (±0.2 kcal/mol):

isomer,enthalpy above the lowest of these (kcal/mol)
COC(=O)[C@H]1C=CCC[C@@H]1C(C)(C)C,0.0
COC(=O)[C@H]1C=CCC[C@H]1C(C)(C)C,1.3

C8H12N6O2 (±0.7 kcal/mol):

isomer,enthalpy above the lowest of these (kcal/mol)
NNCc1c(/C=N/O)cc(C(N)=O)nc1N,0.0
CN[C@H](CO)N(CC=O)c1n[nH]c(C#N)n1,3.0
CC(C)(CNCc1ncno1)c1nnon1,52.4

C11H19NS (±0.2 kcal/mol):

isomer,enthalpy above the lowest of these (kcal/mol)
C1CC[C@H]2[C@H]3NCC[C@H]3C[C@@H]2SC1,0.0
C1CC[C@H]2[C@H]3NCC[C@H]3C[C@H]2SC1,1.1
C1CC[C@H]2[C@H]3NCC[C@@H]3C[C@H]2SC1,10.1
C1CC[C@H]2[C@H]3NCC[C@@H]3C[C@@H]2SC1,12.1

C9H12O2 (±0.2 kcal/mol):

isomer,enthalpy above the lowest of these (kcal/mol)
C#C[C@H]1CCC[C@H](C(=O)O)C1,0.0
C#C[C@H]1CCC[C@@H](C(=O)O)C1,0.2

C8H15NOS (±0.5 kcal/mol):

isomer,enthalpy above the lowest of these (kcal/mol)
CS[C@H]1CC[C@@H](NC(C)=O)C1,0.0
C[S@](=O)[C@@H]1C=CCC[C@@H]1CN,37.2
CN(C)C1=CCC[C@H]1[S@](C)=O,46.4
CN(C)[C@H]1CCC=C1[S@](C)=O,52.9
CN(C)/C=C(\C1CC1)[S@](C)=O,72.4